Molecules relaxed and distorted, calculated positions (Å). Atoms in the order of the SMILES, hydrogens last

**CN(C)/C=C\[C@H](C=O)S(C)(=O)=O**

Relaxed:
atom x y z
C1 -1.741 -0.124 2.998
N2 -1.209 0.084 1.666
C3 -2.188 -0.024 0.606
C4 0.093 -0.281 1.466
C5 0.812 -0.578 0.360
C6 0.415 -0.644 -1.073
C7 1.260 -1.626 -1.877
O8 2.374 -1.953 -1.551
S9 0.581 0.948 -1.931
C10 2.214 1.478 -1.529
O11 -0.350 1.872 -1.351
O12 0.520 0.669 -3.339
H13 -0.971 0.083 3.737
H14 -2.571 0.559 3.167
H15 -2.100 -1.149 3.147
H16 -1.869 0.549 -0.260
H17 -3.125 0.400 0.959
H18 -2.373 -1.068 0.323
H19 0.652 -0.308 2.394
H20 1.855 -0.794 0.535
H21 -0.636 -0.872 -1.251
H22 0.802 -1.997 -2.803
H23 2.266 1.677 -0.463
H24 2.366 2.388 -2.103
H25 2.924 0.711 -1.828

0.459 eV higher:
atom x y z
C1 -1.722 -0.139 2.998
N2 -1.211 0.106 1.674
C3 -2.176 -0.041 0.608
C4 0.054 -0.319 1.453
C5 0.792 -0.583 0.357
C6 0.441 -0.642 -1.068
C7 1.286 -1.634 -1.886
O8 2.354 -1.954 -1.561
S9 0.620 0.969 -1.947
C10 2.215 1.501 -1.503
O11 -0.342 1.903 -1.359
O12 0.497 0.652 -3.352
H13 -0.963 0.069 3.709
H14 -2.573 0.574 3.198
H15 -2.118 -1.159 3.136
H16 -1.888 0.519 -0.276
H17 -3.097 0.429 0.967
H18 -2.380 -1.105 0.317
H19 0.655 -0.312 2.436
H20 1.882 -0.796 0.561
H21 -0.622 -0.878 -1.274
H22 0.806 -2.007 -2.838
H23 2.258 1.681 -0.490
H24 2.380 2.421 -2.069
H25 2.931 0.724 -1.826

**C=C/C=C/C(=O)c1ccco1**

7.792 eV higher:
atom x y z
C1 -0.233 -3.240 -2.966
C2 0.267 -2.218 -2.127
C3 -0.523 -1.605 -1.359
C4 0.041 -0.504 -0.406
C5 -1.032 0.387 0.320
O6 -2.141 0.091 0.341
C7 -0.238 1.131 1.211
C8 -0.895 2.162 2.057
C9 0.380 2.714 2.708
C10 1.411 2.505 2.211
O11 1.112 1.179 1.176
H12 -1.186 -3.253 -3.208
H13 0.589 -3.946 -3.629
H14 1.401 -2.039 -2.097
H15 -1.486 -1.417 -1.571
H16 1.035 -0.377 -0.462
H17 -1.804 2.264 2.384
H18 0.181 3.695 3.466
H19 2.457 2.390 2.284

Relaxed:
atom x y z
C1 -0.166 -3.178 -3.080
C2 0.360 -2.295 -2.221
C3 -0.453 -1.429 -1.392
C4 0.054 -0.539 -0.524
C5 -0.845 0.308 0.288
O6 -2.062 0.247 0.219
C7 -0.220 1.259 1.215
C8 -0.770 2.151 2.087
C9 0.319 2.806 2.728
C10 1.447 2.264 2.198
O11 1.144 1.323 1.276
H12 -1.237 -3.277 -3.188
H13 0.460 -3.815 -3.687
H14 1.435 -2.209 -2.122
H15 -1.531 -1.504 -1.480
H16 1.121 -0.423 -0.399
H17 -1.824 2.302 2.236
H18 0.276 3.573 3.480
H19 2.494 2.437 2.365